Enthalpies of homolysis, calculated (gas phase, 298.15 K, some bonds left out, from a machine-learned potential, ±2 kJ/mol):

**COC(=O)C(=O)C1CO1**

| bond | radicals formed | enthalpy of homolysis (kJ/mol) |
| --- | --- | --- |
| C-O | methoxy radical, C[O] + O=[C]C(=O)C1CO1 | 402 |
| C-C | CO[C]=O + O=[C]C1CO1 | 337 |
| C-C | COC(=O)[C]=O + [CH]1CO1 | 370 |
| C-H | [CH2]OC(=O)C(=O)C1CO1 + hydrogen atom, [H] | 421 |
| C-H | COC(=O)C(=O)[C]1CO1 + hydrogen atom, [H] | 397 |
| C-H | COC(=O)C(=O)C1[CH]O1 + hydrogen atom, [H] | 435 |

**COC(=O)C(=O)C=O**

| bond | radicals formed | enthalpy of homolysis (kJ/mol) |
| --- | --- | --- |
| C-O | methoxy radical, C[O] + O=[C]C(=O)C=O | 374 |
| C-C | CO[C]=O + O=[C]C=O | 314 |
| C-C | COC(=O)[C]=O + formyl radical, [CH]=O | 289 |
| C-H | [CH2]OC(=O)C(=O)C=O + hydrogen atom, [H] | 420 |
| C-H | COC(=O)C(=O)[C]=O + hydrogen atom, [H] | 338 |

**COC(=O)C(=O)CCO**

| bond | radicals formed | enthalpy of homolysis (kJ/mol) |
| --- | --- | --- |
| C-O | methoxy radical, C[O] + O=[C]C(=O)CCO | 406 |
| C-C | CO[C]=O + O=[C]CCO | 337 |
| C-C | COC(=O)[C]=O + [CH2]CO | 364 |
| C-C | [CH2]C(=O)C(=O)OC + [CH2]O | 340 |
| C-O | [CH2]CC(=O)C(=O)OC + hydroxyl radical, [OH] | 399 |
| C-H | [CH2]OC(=O)C(=O)CCO + hydrogen atom, [H] | 425 |
| C-H | COC(=O)C(=O)[CH]CO + hydrogen atom, [H] | 385 |
| C-H | COC(=O)C(=O)C[CH]O + hydrogen atom, [H] | 392 |
| O-H | COC(=O)C(=O)CC[O] + hydrogen atom, [H] | 450 |